Computed positions (Å), relaxed molecules. Atoms in the order of the SMILES, hydrogens last

CS/C=C/C(=O)OCS

Bonds of each atom but hydrogen, with their lengths:
C1: S2 1.801, H10 1.086, H11 1.086, H12 1.086
S2: C1 1.801, C3 1.730
C3: S2 1.730, C4 1.340, H13 1.085
C4: C3 1.340, C5 1.466, H14 1.080
C5: C4 1.466, O6 1.209, O7 1.352
O6: C5 1.209
O7: C5 1.352, C8 1.427
C8: O7 1.427, S9 1.799, H15 1.085, H16 1.084
S9: C8 1.799, H17 1.338

17
CS/C=C/C(=O)OCS
C -1.369 3.655 0.798
S -0.683 2.909 -0.691
C -0.331 1.322 -0.099
C 0.284 0.368 -0.811
C 0.510 -0.941 -0.191
O 0.175 -1.270 0.923
O 1.166 -1.766 -1.037
C 1.422 -3.070 -0.518
S -0.004 -4.166 -0.553
H -2.258 3.121 1.122
H -1.642 4.673 0.535
H -0.628 3.679 1.592
H -0.642 1.095 0.915
H 0.627 0.519 -1.824
H 1.802 -2.992 0.495
H 2.166 -3.501 -1.178
H -0.596 -3.638 0.524

CP(C)/C=C\[C@@H](O)[S@@](C)=O

Bonds of each atom but hydrogen, with their lengths:
C1: P2 1.828, H11 1.090, H12 1.088, H13 1.090
P2: C1 1.828, C3 1.834, C4 1.820
C3: P2 1.834, H14 1.089, H15 1.091, H16 1.090
C4: P2 1.820, C5 1.339, H17 1.089
C5: C4 1.339, C6 1.500, H18 1.084
C6: C5 1.500, O7 1.385, S8 1.869, H19 1.091
O7: C6 1.385, H20 0.974
S8: C6 1.869, C9 1.792, O10 1.488
C9: S8 1.792, H21 1.089, H22 1.087, H23 1.086
O10: S8 1.488

23
CP(C)/C=C\[C@@H](O)[S@@](C)=O
C 0.765 2.372 0.668
P 1.391 0.773 0.042
C 2.878 1.338 -0.870
C 0.264 0.544 -1.369
C -0.642 -0.432 -1.504
C -0.937 -1.531 -0.526
O 0.124 -2.032 0.210
S -2.245 -0.824 0.607
C -2.426 -2.295 1.614
O -1.518 0.169 1.443
H 1.463 2.759 1.410
H -0.198 2.196 1.143
H 0.658 3.102 -0.135
H 3.299 0.510 -1.438
H 2.645 2.159 -1.550
H 3.627 1.677 -0.155
H 0.317 1.287 -2.163
H -1.296 -0.420 -2.368
H -1.417 -2.368 -1.035
H 0.645 -1.284 0.553
H -2.858 -3.090 1.008
H -1.445 -2.575 1.988
H -3.097 -2.035 2.428